## Computed reaction enthalpies from bond strengths (gas phase, 298.15 K, bond dissociation enthalpies in kJ/mol, ±2 kJ/mol)

C=CC(CO)OC(=O)CC#CC + ClCl (chlorine) → CC#CCl + C=CC(CO)OC(=O)CCl
Broken: C-C in C=CC(CO)OC(=O)CC#CC 497.5, Cl-Cl in ClCl (chlorine) 242.0
Formed: C-Cl in CC#CCl 458.8, C-Cl in C=CC(CO)OC(=O)CCl 323.8
ΔH = 739.5 - 782.6 = -43.1 kJ/mol

C=CC(CO)OC(=O)CC#N + OO (hydrogen peroxide) → C=CC(O)CO + N#CCC(=O)OO
Broken: C-O in C=CC(CO)OC(=O)CC#N 332.4, O-O in OO (hydrogen peroxide) 209.5
Formed: C-O in C=CC(O)CO 351.5, O-O in N#CCC(=O)OO 191.6
ΔH = 541.9 - 543.1 = -1.2 kJ/mol